Bond strengths, calculated (gas phase, 298.15 K, from a machine-learned potential, ±2 kJ/mol)

CN(C)C1CC(c2ccccc2)CO1:

bond: radicals formed | bond dissociation enthalpy (kJ/mol)
- C-H: CN(C)C1CC(c2cc[c]cc2)CO1 + [H] (hydrogen atom) | 472.7
- C-H: CN(C)C1CC(c2c[c]ccc2)CO1 + [H] (hydrogen atom) | 470.7
- C-H: CN(C)C1CC(c2[c]cccc2)CO1 + [H] (hydrogen atom) | 467.7
- C-C: CN(C)C1C[CH]CO1 + [c]1ccccc1 (phenyl radical) | 421.8
- C-H: CN(C)C1[CH]C(c2ccccc2)CO1 + [H] (hydrogen atom) | 410.1
- C-H: CN(C)C1CC(c2ccccc2)[CH]O1 + [H] (hydrogen atom) | 393.2
- C-H: [CH2]N(C)C1CC(c2ccccc2)CO1 + [H] (hydrogen atom) | 392.2
- C-H: CN(C)[C]1CC(c2ccccc2)CO1 + [H] (hydrogen atom) | 386.6
- C-H: CN(C)C1C[C](c2ccccc2)CO1 + [H] (hydrogen atom) | 355.0
- C-N: [CH3] (methyl radical) + C[N]C1CC(c2ccccc2)CO1 | 334.9
- C-N: C[N]C + [CH]1CC(c2ccccc2)CO1 | 333.7

CN(C)C1CCOC1:

- C-H: CN(C)C1[CH]COC1 + [H] (hydrogen atom) | 411.7
- C-H: CN(C)C1[CH]OCC1 + [H] (hydrogen atom) | 390.9
- C-H: CN(C)C1C[CH]OC1 + [H] (hydrogen atom) | 390.0
- C-H: [CH2]N(C)C1CCOC1 + [H] (hydrogen atom) | 385.4
- C-H: CN(C)[C]1CCOC1 + [H] (hydrogen atom) | 381.6
- C-N: [CH3] (methyl radical) + C[N]C1CCOC1 | 325.7
- C-N: C[N]C + [CH]1CCOC1 | 324.0

CN(C)C1COC(C(N)=O)C1:

- N-H: CN(C)C1COC(C([NH])=O)C1 + [H] (hydrogen atom) | 483.8
- C-N: CN(C)C1COC([C]=O)C1 + [NH2] (amino radical) | 427.1
- C-H: CN(C)C1[CH]C(C(N)=O)OC1 + [H] (hydrogen atom) | 416.2
- C-H: CN(C)C1[CH]OC(C(N)=O)C1 + [H] (hydrogen atom) | 400.5
- C-H: [CH2]N(C)C1COC(C(N)=O)C1 + [H] (hydrogen atom) | 390.1
- C-H: CN(C)[C]1COC(C(N)=O)C1 + [H] (hydrogen atom) | 383.4
- C-H: CN(C)C1CO[C](C(N)=O)C1 + [H] (hydrogen atom) | 363.3
- C-C: CN(C)C1C[CH]OC1 + N[C]=O | 353.8
- C-N: C[N]C + NC(=O)C1C[CH]CO1 | 328.3
- C-N: [CH3] (methyl radical) + C[N]C1COC(C(N)=O)C1 | 325.7

CN(C)C1COC(C=O)C1:

- C-H: CN(C)C1[CH]C(C=O)OC1 + [H] (hydrogen atom) | 416.8
- C-H: CN(C)C1[CH]OC(C=O)C1 + [H] (hydrogen atom) | 399.4
- C-H: [CH2]N(C)C1COC(C=O)C1 + [H] (hydrogen atom) | 391.1
- C-H: CN(C)[C]1COC(C=O)C1 + [H] (hydrogen atom) | 382.2
- C-H: CN(C)C1COC([C]=O)C1 + [H] (hydrogen atom) | 375.2
- C-H: CN(C)C1CO[C](C=O)C1 + [H] (hydrogen atom) | 328.0
- C-N: C[N]C + O=CC1C[CH]CO1 | 327.8
- C-N: [CH3] (methyl radical) + C[N]C1COC(C=O)C1 | 325.7
- C-C: CN(C)C1C[CH]OC1 + [CH]=O (formyl radical) | 325.2